Proton affinities (calculated, gas phase, 298.15 K, ±0.5 kcal/mol):

C=CCC(O)(OC)c1ccc([N+](=O)[O-])cc1:

ion formed: atom; proton affinity (kcal/mol)
C=CCC(O)([OH+]C)c1ccc([N+](=O)[O-])cc1: O; 195.0
C=CCC([OH2+])(OC)c1ccc([N+](=O)[O-])cc1: O; 186.7

CC#CC(O)(CCl)OC:

CC#CC(O)(CCl)[OH+]C: O; 197.1

CC#CC(O)(CN(C)C)OC:

CC#CC(O)(C[NH+](C)C)OC: N; 235.1